**Calculated conformers (isolated molecules, atoms numbered as in the SMILES, hydrogens last, ±0.1 kcal/mol)**

CN(C)C[C@H](O)[C@@H](N)O:

{"conformer": "1", "shape": "C1-N2-C4-C5 162°; N2-C4-C5-O6 -46°; C4-C5-O6-H19 28°; C4-C5-C7-N8 -56°; C5-C7-N8-H21 -169°; hydrogen bond O6-H···N2 2.06 Å; hydrogen bond O9-H···O6 2.17 Å", "energy_above_the_lowest_kcal_per_mol": 0.00}
{"conformer": "2", "shape": "C1-N2-C4-C5 163°; N2-C4-C5-O6 -48°; C4-C5-O6-H19 30°; C4-C5-C7-N8 179°; C5-C7-N8-H21 -42°; hydrogen bond O6-H···N2 2.10 Å", "energy_above_the_lowest_kcal_per_mol": 0.90}
{"conformer": "3", "shape": "C1-N2-C4-C5 151°; N2-C4-C5-O6 72°; C4-C5-O6-H19 -98°; C4-C5-C7-N8 -53°; C5-C7-N8-H21 -172°; hydrogen bond O6-H···O9 2.11 Å; hydrogen bond O9-H···N2 2.00 Å", "energy_above_the_lowest_kcal_per_mol": 1.00}
{"conformer": "4", "shape": "C1-N2-C4-C5 -75°; N2-C4-C5-O6 -47°; C4-C5-O6-H19 28°; C4-C5-C7-N8 178°; C5-C7-N8-H21 -70°; hydrogen bond O6-H···N2 2.09 Å", "energy_above_the_lowest_kcal_per_mol": 1.06}

Nc1ccc([C@H]2C(=O)OC[C@H]2C(=O)O)cc1:

{"conformer": "1", "shape": "H17-N1-C2-C3 156°; C4-C5-C6-C7 -32°; C10-C11-C12-O13 6°; C11-C12-O14-H25 -178°", "energy_above_the_lowest_kcal_per_mol": 0.00}
{"conformer": "2", "shape": "H17-N1-C2-C3 -156°; C4-C5-C6-C7 147°; C10-C11-C12-O13 30°; C11-C12-O14-H25 -175°", "energy_above_the_lowest_kcal_per_mol": 0.77}
{"conformer": "3", "shape": "H17-N1-C2-C3 -157°; C4-C5-C6-C7 157°; C10-C11-C12-O13 -170°; C11-C12-O14-H25 177°", "energy_above_the_lowest_kcal_per_mol": 0.77}
{"conformer": "4", "shape": "H17-N1-C2-C3 26°; C4-C5-C6-C7 158°; C10-C11-C12-O13 -171°; C11-C12-O14-H25 179°", "energy_above_the_lowest_kcal_per_mol": 1.02}
{"conformer": "5", "shape": "H17-N1-C2-C3 27°; C4-C5-C6-C7 148°; C10-C11-C12-O13 30°; C11-C12-O14-H25 -176°", "energy_above_the_lowest_kcal_per_mol": 1.03}

Nc1ccc([C@H]2C(=O)OC[C@@H]2C(=O)O)cc1:

{"conformer": "1", "shape": "H17-N1-C2-C3 -27°; C4-C5-C6-C7 147°; C10-C11-C12-O13 -95°; C11-C12-O14-H25 -178°", "energy_above_the_lowest_kcal_per_mol": 0.00}
{"conformer": "2", "shape": "H17-N1-C2-C3 -26°; C4-C5-C6-C7 -35°; C10-C11-C12-O13 -94°; C11-C12-O14-H25 -178°", "energy_above_the_lowest_kcal_per_mol": 0.19}
{"conformer": "3", "shape": "H17-N1-C2-C3 -157°; C4-C5-C6-C7 -42°; C10-C11-C12-O13 110°; C11-C12-O14-H25 179°", "energy_above_the_lowest_kcal_per_mol": 1.32}
{"conformer": "4", "shape": "H17-N1-C2-C3 -156°; C4-C5-C6-C7 155°; C10-C11-C12-O13 -117°; C11-C12-O14-H25 180°", "energy_above_the_lowest_kcal_per_mol": 1.41}
{"conformer": "5", "shape": "H17-N1-C2-C3 26°; C4-C5-C6-C7 -21°; C10-C11-C12-O13 2°; C11-C12-O14-H25 180°", "energy_above_the_lowest_kcal_per_mol": 1.43}

C#C[C@H]1CNCCO1:

{"conformer": "1", "shape": "C2 on C3 equatorial", "energy_above_the_lowest_kcal_per_mol": 0.00}
{"conformer": "2", "shape": "differs in other angles", "energy_above_the_lowest_kcal_per_mol": 4.83}
{"conformer": "3", "shape": "differs in other angles", "energy_above_the_lowest_kcal_per_mol": 6.50}

N#C[C@H]1CC[C@H](COc2ccnnn2)N1:

{"conformer": "1", "shape": "C5-C6-C7-O8 -180°; C6-C7-O8-C9 -178°; C7-O8-C9-C10 -180°", "energy_above_the_lowest_kcal_per_mol": 0.00}
{"conformer": "2", "shape": "C5-C6-C7-O8 67°; C6-C7-O8-C9 82°; C7-O8-C9-C10 179°", "energy_above_the_lowest_kcal_per_mol": 0.48}
{"conformer": "3", "shape": "C5-C6-C7-O8 70°; C6-C7-O8-C9 180°; C7-O8-C9-C10 -179°", "energy_above_the_lowest_kcal_per_mol": 0.68}
{"conformer": "4", "shape": "C5-C6-C7-O8 -180°; C6-C7-O8-C9 -83°; C7-O8-C9-C10 -180°", "energy_above_the_lowest_kcal_per_mol": 0.69}
{"conformer": "5", "shape": "C5-C6-C7-O8 -50°; C6-C7-O8-C9 -177°; C7-O8-C9-C10 179°", "energy_above_the_lowest_kcal_per_mol": 1.06}

N#C[C@H]1CC[C@@H](COc2ccnnn2)N1:

{"conformer": "1", "shape": "C5-C6-C7-O8 61°; C6-C7-O8-C9 177°; C7-O8-C9-C10 -177°", "energy_above_the_lowest_kcal_per_mol": 0.00}
{"conformer": "2", "shape": "C5-C6-C7-O8 65°; C6-C7-O8-C9 -105°; C7-O8-C9-C10 175°", "energy_above_the_lowest_kcal_per_mol": 0.55}
{"conformer": "3", "shape": "C5-C6-C7-O8 176°; C6-C7-O8-C9 81°; C7-O8-C9-C10 -179°", "energy_above_the_lowest_kcal_per_mol": 0.58}
{"conformer": "4", "shape": "C5-C6-C7-O8 177°; C6-C7-O8-C9 176°; C7-O8-C9-C10 178°", "energy_above_the_lowest_kcal_per_mol": 0.93}
{"conformer": "5", "shape": "C5-C6-C7-O8 59°; C6-C7-O8-C9 173°; C7-O8-C9-C10 -171°", "energy_above_the_lowest_kcal_per_mol": 1.29}